Conformers of CO[C@H]1C[C@@H]1c1ccc(F)cc1, calculated (gas phase, atoms numbered as in the SMILES, hydrogens last, from a machine-learned potential, ±0.4 kJ/mol)

| conformer | shape | energy above the lowest (kJ/mol) |
| --- | --- | --- |
| 1 | C1-O2-C3-C4 -152°; C4-C5-C6-C7 -153° | 0.0 |
| 2 | C1-O2-C3-C4 -152°; C4-C5-C6-C7 -165° | 0.0 |
| 3 | C1-O2-C3-C4 -151°; C4-C5-C6-C7 -133° | 0.1 |
| 4 | C1-O2-C3-C4 82°; C4-C5-C6-C7 -129° | 0.8 |